## Reaction enthalpies from bond strengths, calculated (isolated molecules, 298.15 K, bond dissociation enthalpies in kJ/mol, from a machine-learned potential, ±2 kJ/mol)

CCC(C)CCC(=O)OC + hydrogen bromide, Br -> COC(=O)CCC(C)Br + ethane, CC: ΔH 0.5 kJ/mol
  broken: C-C in CCC(C)CCC(=O)OC 362.9, Br-H in hydrogen bromide, Br 364.7
  formed: C-Br in COC(=O)CCC(C)Br 304.3, C-H in ethane, CC 422.8

CCC(C)CCC(C)=O + water, O -> acetic acid, CC(=O)O + CCC(C)CC: ΔH -34.7 kJ/mol
  broken: C-C in CCC(C)CCC(C)=O 349.6, O-H in water, O 496.4
  formed: C-O in acetic acid, CC(=O)O 457.5, C-H in CCC(C)CC 423.2

CCC(C)CCC(C)C + chloromethane, CCl -> ethane, CC + CCC(C)CCC(C)Cl: ΔH -17.1 kJ/mol
  broken: C-C in CCC(C)CCC(C)C 368.1, C-Cl in chloromethane, CCl 349.7
  formed: C-C in ethane, CC 376.5, C-Cl in CCC(C)CCC(C)Cl 358.4